# Calculated vibrations (gas phase, harmonic)

## FC(F)(F)/C=C\[C@H]1C[C@H]1Oc1ccccc1, C12H11F3O

Frequencies (harmonic, cm-1): 16, 35, 39, 56, 110, 139, 154, 235, 250, 302, 325, 370, 395, 420, 473, 510, 517, 545, 575, 611, 621, 667, 703, 723, 753, 766, 781, 818, 819, 836, 882, 903, 906, 980, 995, 998, 1013, 1022, 1046, 1047, 1065, 1102, 1116, 1131, 1163, 1170, 1184, 1191, 1210, 1237, 1265, 1282, 1293, 1328, 1357, 1362, 1403, 1468, 1491, 1494, 1531, 1639, 1652, 1711, 3148, 3154, 3174, 3185, 3192, 3200, 3204, 3212, 3220, 3223, 3252
Zero-point energy: 540.5 kJ/mol
Entropy at 298.15 K (vibrations below 60 cm^-1 counted as 60): 496.3 J/(mol K)
Rotational constants (GHz): 0.850, 0.319, 0.258

## FC(F)(F)/C=C\[C@H]1C[C@@H]1Oc1ccccc1, C12H11F3O

Frequencies (harmonic, cm-1): 22, 26, 41, 69, 73, 122, 177, 226, 261, 299, 324, 346, 395, 419, 475, 504, 516, 526, 574, 602, 611, 626, 703, 724, 736, 765, 794, 823, 835, 869, 893, 904, 921, 979, 993, 998, 1012, 1017, 1045, 1059, 1081, 1102, 1109, 1118, 1170, 1174, 1190, 1195, 1218, 1229, 1265, 1277, 1300, 1328, 1332, 1357, 1412, 1468, 1492, 1499, 1532, 1640, 1652, 1710, 3136, 3151, 3155, 3185, 3193, 3205, 3205, 3212, 3220, 3221, 3253
Zero-point energy: 540.1 kJ/mol
Entropy at 298.15 K (vibrations below 60 cm^-1 counted as 60): 499.5 J/(mol K)
Rotational constants (GHz): 0.814, 0.324, 0.258

## FC(F)(F)/C=C/[C@H]1C[C@@H]1S, C6H7F3S

Frequencies (harmonic, cm-1): 23, 67, 90, 117, 206, 223, 250, 290, 356, 408, 440, 522, 565, 581, 695, 715, 814, 837, 869, 887, 926, 995, 999, 1029, 1083, 1085, 1119, 1139, 1172, 1175, 1234, 1290, 1307, 1339, 1355, 1420, 1494, 1732, 2694, 3154, 3171, 3175, 3180, 3204, 3245
Zero-point energy: 315.0 kJ/mol
Entropy at 298.15 K (vibrations below 60 cm^-1 counted as 60): 425.1 J/(mol K)
Rotational constants (GHz): 3.219, 0.392, 0.385

## FC(F)(F)/C=C\[C@H]1C[C@H]1S, C6H7F3S

Frequencies (harmonic, cm-1): 26, 41, 112, 131, 208, 245, 294, 303, 369, 412, 500, 521, 579, 630, 679, 716, 747, 815, 843, 887, 891, 935, 998, 1039, 1074, 1085, 1129, 1137, 1171, 1205, 1240, 1268, 1293, 1331, 1370, 1471, 1491, 1712, 2692, 3148, 3178, 3180, 3201, 3221, 3244
Zero-point energy: 315.6 kJ/mol
Entropy at 298.15 K (vibrations below 60 cm^-1 counted as 60): 418.9 J/(mol K)
Rotational constants (GHz): 2.627, 0.514, 0.487